Reaction energies, calculated (isolated molecules, 298.15 K, ±0.6 kcal/mol)

reaction	type	reaction enthalpy (kcal/mol)	ΔG (kcal/mol)
O=C=Cc1ccc([N+](=O)[O-])cc1 + O[N+](=O)[O-] ⇌ O=C=Cc1ccc([N+](=O)[O-])c([N+](=O)[O-])c1 + O	nitration of the aromatic ring with nitric acid	-18.7	-17.1
CP(C)C=CB(O)O + O ⇌ CP(C)C(O)CB(O)O	addition of water to the C=C bond	-8.1	3.0
CS(=O)(=O)C=CB(O)O + O ⇌ CS(=O)(=O)CC(O)B(O)O	addition of water to the C=C bond	-11.7	-0.8
CS(=O)C=CB(O)O + Br ⇌ CS(=O)CC(Br)B(O)O	addition of hydrogen bromide to the C=C bond	-14.7	-3.9